Calculated heats of reaction (gas phase, 298.15 K, ±2 to 5 kJ/mol)

reaction: type | reaction enthalpy (kJ/mol)
- NC(S)CCc1ccccc1 + ClCl (chlorine) = NC(S)CCc1ccc(Cl)cc1 + Cl (hydrogen chloride): chlorination of the aromatic ring | -124
- NC(S)CCc1ccccc1 + O[N+](=O)[O-] (nitric acid) = NC(S)CCc1ccc([N+](=O)[O-])cc1 + O (water): nitration of the aromatic ring with nitric acid | -130
- NC(S)CCc1ccccc1 + ClCl (chlorine) = NC(S)CCc1ccccc1Cl + Cl (hydrogen chloride): chlorination of the aromatic ring | -123
- NC(S)CCc1ccccc1 + ClCl (chlorine) = NC(S)C(Cl)Cc1ccccc1 + Cl (hydrogen chloride): chlorination of a saturated carbon | -129
- NC(S)CCc1ccccc1 + C (methane) = CCC(N)S + Cc1ccccc1 (toluene): exchange of groups with methane | 15
- NC(S)CCc1ccccc1 + O[N+](=O)[O-] (nitric acid) = NC(S)CCc1cccc([N+](=O)[O-])c1 + O (water): nitration of the aromatic ring with nitric acid | -130
- NC(S)CCc1ccccc1 + C (methane) = CCCc1ccccc1 + NCS: exchange of groups with methane | 27
- NC(S)CCc1ccccc1 + ClCl (chlorine) = NC(S)CC(Cl)c1ccccc1 + Cl (hydrogen chloride): chlorination of a saturated carbon | -124
- C=CC(OC(=O)CC=O)C(=O)OC + NO (hydroxylamine) = C=CC(OC(=O)CC=NO)C(=O)OC + O (water): oxime formation | -58
- C=CC(OC(=O)CC=O)C(=O)OC + BrBr (bromine) = COC(=O)C(OC(=O)CC=O)C(Br)CBr: addition of bromine to the C=C bond | -112
- C=CC(OC(=O)CC=O)C(=O)OC + Cl (hydrogen chloride) = COC(=O)C(CCCl)OC(=O)CC=O: addition of hydrogen chloride to the C=C bond | -66
- C=CC(OC(=O)CC=O)C(=O)OC + O (water) = COC(=O)C(CCO)OC(=O)CC=O: addition of water to the C=C bond | -46
- C=CC(OC(=O)CC=O)C(=O)OC + ClCl (chlorine) = C=CC(OC(=O)CC=O)C(=O)OCCl + Cl (hydrogen chloride): chlorination of a saturated carbon | -116
- C=CC(OC(=O)CC=O)C(=O)OC + Br (hydrogen bromide) = COC(=O)C(CCBr)OC(=O)CC=O: addition of hydrogen bromide to the C=C bond | -79
- C=CC(OC(=O)CC=O)C(=O)OC + OO (hydrogen peroxide) = C=CC(OC(=O)CC(=O)O)C(=O)OC + O (water): oxidation of the C(=O)-H group with hydrogen peroxide | -367
- C=CC(OC(=O)CC=O)C(=O)OC + C=CC=C (1,3-butadiene) = COC(=O)C(OC(=O)CC=O)C1CC=CCC1: Diels-Alder reaction with 1,3-butadiene | -173
- CC(=O)C(N)C(=O)NCS(C)(=O)=O + O (water) = CC(=O)C(N)C(=O)O + CS(=O)(=O)CN: hydrolysis of the C(=O)-N bond | 31
- CC(=O)C(N)C(=O)NCS(C)(=O)=O + C (methane) = CC(=O)C(C)N + CS(=O)(=O)CNC=O: exchange of groups with methane | 50
- CC(=O)C(N)C(=O)NCS(C)(=O)=O + CO (methanol) = COC(C)(O)C(N)C(=O)NCS(C)(=O)=O: addition of methanol to the carbonyl group | -58
- CC(=O)C(N)C(=O)NCS(C)(=O)=O + NO (hydroxylamine) = CC(=NO)C(N)C(=O)NCS(C)(=O)=O + O (water): oxime formation | -39
- CC(=O)C(N)C(=O)NCS(C)(=O)=O + O (water) = CC(O)(O)C(N)C(=O)NCS(C)(=O)=O: hydration of the carbonyl group | -26
- CC(=O)C(N)C(=O)NCS(C)(=O)=O + ClCl (chlorine) = CS(=O)(=O)CNC(=O)C(N)C(=O)CCl + Cl (hydrogen chloride): chlorination of a saturated carbon | -103
- CC(=O)C(N)C(=O)NCS(C)(=O)=O + C#N (hydrogen cyanide) = CC(O)(C#N)C(N)C(=O)NCS(C)(=O)=O: addition of hydrogen cyanide to the carbonyl group | -39
- CC(=O)C(N)C(=O)NCS(C)(=O)=O + ClCl (chlorine) = CC(=O)C(N)C(=O)NC(Cl)S(C)(=O)=O + Cl (hydrogen chloride): chlorination of a saturated carbon | -102
- ClC1CCOC(Cl)CC1 + O (water) = OC1CCOC(Cl)CC1 + Cl (hydrogen chloride): exchange of chlorine for hydroxyl | 21
- ClC1CCOC(Cl)CC1 + ClCl (chlorine) = ClC1CCC(Cl)C(Cl)CO1 + Cl (hydrogen chloride): chlorination of a saturated carbon | -119
- ClC1CCOC(Cl)CC1 + ClCl (chlorine) = ClC1CC(Cl)C(Cl)CCO1 + Cl (hydrogen chloride): chlorination of a saturated carbon | -108
- ClC1CCOC(Cl)CC1 = ClC1CC=CCCO1 + Cl (hydrogen chloride): loss of hydrogen chloride | 70
- ClC1CCOC(Cl)CC1 + O (water) = OC1CCC(Cl)CCO1 + Cl (hydrogen chloride): exchange of chlorine for hydroxyl | 0
- ClC1CCOC(Cl)CC1 = ClC1CCC=CCO1 + Cl (hydrogen chloride): loss of hydrogen chloride | 74
- Cc1cc(C2CC2)c(S(C)(=O)=O)o1 + [H][H] (hydrogen) = Cc1cc(C(C)C)c(S(C)(=O)=O)o1: opening of the three-membered ring with hydrogen | -154
- Cc1cc(C2CC2)c(S(C)(=O)=O)o1 + ClCl (chlorine) = Cc1cc(C2CC2Cl)c(S(C)(=O)=O)o1 + Cl (hydrogen chloride): chlorination of a saturated carbon | -116
- Cc1cc(C2CC2)c(S(C)(=O)=O)o1 + ClCl (chlorine) = Cc1cc(C2CC2)c(S(=O)(=O)CCl)o1 + Cl (hydrogen chloride): chlorination of a saturated carbon | -99
- Cc1cc(C2CC2)c(S(C)(=O)=O)o1 + O[N+](=O)[O-] (nitric acid) = Cc1oc(S(C)(=O)=O)c(C2CC2)c1[N+](=O)[O-] + O (water): nitration of the aromatic ring with nitric acid | -95
- Cc1cc(C2CC2)c(S(C)(=O)=O)o1 + ClCl (chlorine) = Cc1oc(S(C)(=O)=O)c(C2CC2)c1Cl + Cl (hydrogen chloride): chlorination of the aromatic ring | -102
- Cc1cc(C2CC2)c(S(C)(=O)=O)o1 + [H][H] (hydrogen) = CCCc1cc(C)oc1S(C)(=O)=O: opening of the three-membered ring with hydrogen | -151
- Clc1snc2c1CCC2CNc1cccc2ncccc12 + O[N+](=O)[O-] (nitric acid) = O=[N+]([O-])c1ccnc2cccc(NCC3CCc4c3nsc4Cl)c12 + O (water): nitration of the aromatic ring with nitric acid | -99
- Clc1snc2c1CCC2CNc1cccc2ncccc12 + ClCl (chlorine) = Clc1snc2c1CCC2CNc1ccc(Cl)c2ncccc12 + Cl (hydrogen chloride): chlorination of the aromatic ring | -114
- Clc1snc2c1CCC2CNc1cccc2ncccc12 + C (methane) = CC1CCc2c1nsc2Cl + CNc1cccc2ncccc12: exchange of groups with methane | 27
- Clc1snc2c1CCC2CNc1cccc2ncccc12 + ClCl (chlorine) = Clc1snc2c1CC(Cl)C2CNc1cccc2ncccc12 + Cl (hydrogen chloride): chlorination of a saturated carbon | -123
- Clc1snc2c1CCC2CNc1cccc2ncccc12 + ClCl (chlorine) = Clc1ccc2c(NCC3CCc4c3nsc4Cl)cccc2n1 + Cl (hydrogen chloride): chlorination of the aromatic ring | -133
- Clc1snc2c1CCC2CNc1cccc2ncccc12 + O[N+](=O)[O-] (nitric acid) = O=[N+]([O-])c1ccc2c(NCC3CCc4c3nsc4Cl)cccc2n1 + O (water): nitration of the aromatic ring with nitric acid | -125
- Clc1snc2c1CCC2CNc1cccc2ncccc12 + ClCl (chlorine) = Clc1snc2c1CCC2(Cl)CNc1cccc2ncccc12 + Cl (hydrogen chloride): chlorination of a saturated carbon | -122
- NCC1CCC(C(=O)Nc2cnc(C(F)(F)F)nc2)C1 + ClCl (chlorine) = NCC1CCC(Cl)(C(=O)Nc2cnc(C(F)(F)F)nc2)C1 + Cl (hydrogen chloride): chlorination of a saturated carbon | -118
- NCC1CCC(C(=O)Nc2cnc(C(F)(F)F)nc2)C1 + O (water) = NCC1CCC(C(=O)O)C1 + Nc1cnc(C(F)(F)F)nc1: hydrolysis of the C(=O)-N bond | 21
- NCC1CCC(C(=O)Nc2cnc(C(F)(F)F)nc2)C1 + ClCl (chlorine) = NCC1CCC(C(=O)Nc2cnc(C(F)(F)F)nc2Cl)C1 + Cl (hydrogen chloride): chlorination of the aromatic ring | -114
- NCC1CCC(C(=O)Nc2cnc(C(F)(F)F)nc2)C1 + C (methane) = CC1CCC(C(=O)Nc2cnc(C(F)(F)F)nc2)C1 + CN (methylamine): exchange of groups with methane | 36
- NCC1CCC(C(=O)Nc2cnc(C(F)(F)F)nc2)C1 + O[N+](=O)[O-] (nitric acid) = NCC1CCC(C(=O)Nc2cnc(C(F)(F)F)nc2[N+](=O)[O-])C1 + O (water): nitration of the aromatic ring with nitric acid | -91
- NCC1CCC(C(=O)Nc2cnc(C(F)(F)F)nc2)C1 + C (methane) = CC1CCC(CN)C1 + O=CNc1cnc(C(F)(F)F)nc1: exchange of groups with methane | 60
- NCC1CCC(C(=O)Nc2cnc(C(F)(F)F)nc2)C1 + ClCl (chlorine) = NCC1CC(Cl)C(C(=O)Nc2cnc(C(F)(F)F)nc2)C1 + Cl (hydrogen chloride): chlorination of a saturated carbon | -121
- O=C(O)C(F)Cc1ccccc1 + ClCl (chlorine) = O=C(O)C(F)Cc1ccc(Cl)cc1 + Cl (hydrogen chloride): chlorination of the aromatic ring | -122
- O=C(O)C(F)Cc1ccccc1 + ClCl (chlorine) = O=C(O)C(F)C(Cl)c1ccccc1 + Cl (hydrogen chloride): chlorination of a saturated carbon | -111
- O=C(O)C(F)Cc1ccccc1 + C (methane) = CC(=O)O (acetic acid) + FCCc1ccccc1: exchange of groups with methane | 5
- O=C(O)C(F)Cc1ccccc1 = FCCc1ccccc1 + O=C=O (carbon dioxide): loss of carbon dioxide | -33
- O=C(O)C(F)Cc1ccccc1 + CO (methanol) = COC(=O)C(F)Cc1ccccc1 + O (water): esterification with methanol | -22
- O=C(O)C(F)Cc1ccccc1 + O[N+](=O)[O-] (nitric acid) = O=C(O)C(F)Cc1ccc([N+](=O)[O-])cc1 + O (water): nitration of the aromatic ring with nitric acid | -126
- O=C(O)C(F)Cc1ccccc1 + CN (methylamine) = CNC(=O)C(F)Cc1ccccc1 + O (water): condensation of the acid with methylamine | -50
- O=C(O)C(F)Cc1ccccc1 + O[N+](=O)[O-] (nitric acid) = O=C(O)C(F)Cc1cccc([N+](=O)[O-])c1 + O (water): nitration of the aromatic ring with nitric acid | -126
- O=C1CC(Cl)CCN1S + O (water) = O=C1CC(O)CCN1S + Cl (hydrogen chloride): exchange of chlorine for hydroxyl | 20
- O=C1CC(Cl)CCN1S + ClCl (chlorine) = O=C1CC(Cl)(Cl)CCN1S + Cl (hydrogen chloride): chlorination of a saturated carbon | -117
- O=C1CC(Cl)CCN1S = O=C1CC=CCN1S + Cl (hydrogen chloride): loss of hydrogen chloride | 60
- O=C1CC(Cl)CCN1S = O=C1C=CCCN1S + Cl (hydrogen chloride): loss of hydrogen chloride | 52
- O=C1CC(Cl)CCN1S + ClCl (chlorine) = O=C1CC(Cl)C(Cl)CN1S + Cl (hydrogen chloride): chlorination of a saturated carbon | -115
- C=CC(Cc1ccccc1)OC=N + O (water) = CC(O)C(Cc1ccccc1)OC=N: addition of water to the C=C bond | -60
- C=CC(Cc1ccccc1)OC=N + [H][H] (hydrogen) = C=CC(Cc1ccccc1)OCN: hydrogenation of the C=N bond | -62
- C=CC(Cc1ccccc1)OC=N + Cl (hydrogen chloride) = N=COC(CCCl)Cc1ccccc1: addition of hydrogen chloride to the C=C bond | -70
- C=CC(Cc1ccccc1)OC=N + O[N+](=O)[O-] (nitric acid) = C=CC(Cc1ccc([N+](=O)[O-])cc1)OC=N + O (water): nitration of the aromatic ring with nitric acid | -130
- C=CC(Cc1ccccc1)OC=N + [H][H] (hydrogen) = CCC(Cc1ccccc1)OC=N: hydrogenation of the C=C bond | -134
- C=CC(Cc1ccccc1)OC=N + Br (hydrogen bromide) = N=COC(CCBr)Cc1ccccc1: addition of hydrogen bromide to the C=C bond | -74
- C=CC(Cc1ccccc1)OC=N + ClCl (chlorine) = C=CC(Cc1ccccc1Cl)OC=N + Cl (hydrogen chloride): chlorination of the aromatic ring | -125
- C=CC(Cc1ccccc1)OC=N + ClCl (chlorine) = C=CC(Cc1ccc(Cl)cc1)OC=N + Cl (hydrogen chloride): chlorination of the aromatic ring | -123
- CC(C)(C)N1CCC(N)CC1=O + ClCl (chlorine) = CC(C)(C)N1CC(Cl)C(N)CC1=O + Cl (hydrogen chloride): chlorination of a saturated carbon | -131
- CC(C)(C)N1CCC(N)CC1=O + ClCl (chlorine) = CC(C)(C)N1CCC(N)C(Cl)C1=O + Cl (hydrogen chloride): chlorination of a saturated carbon | -117
- CC(C)(C)N1CCC(N)CC1=O + C (methane) = CC (ethane) + CC(C)N1CCC(N)CC1=O: exchange of groups with methane | 3
- CN(C)CC=NCC(N)=O + O (water) = CN(C)CC=NCC(=O)O + N (ammonia): hydrolysis of the C(=O)-N bond | 15
- CN(C)CC=NCC(N)=O + C (methane) = C=NCC(N)=O + CCN(C)C: exchange of groups with methane | 35
- CN(C)CC=NCC(N)=O + [H][H] (hydrogen) = CN(C)CCNCC(N)=O: hydrogenation of the C=N bond | -89
- CN(C)CC=NCC(N)=O + ClCl (chlorine) = CN(CCl)CC=NCC(N)=O + Cl (hydrogen chloride): chlorination of a saturated carbon | -144
- CN(C)CC=NCC(N)=O + C (methane) = CCN=CCN(C)C + NC=O (formamide): exchange of groups with methane | 40
- CN(C)CC=NCC(N)=O + ClCl (chlorine) = CN(C)C(Cl)C=NCC(N)=O + Cl (hydrogen chloride): chlorination of a saturated carbon | -138